# Calculated vibrations (gas phase, harmonic)

## C=C[C@H](O)CC(=O)CC(N)=O, C7H11NO3

Frequencies (harmonic, cm-1): 20, 48, 70, 82, 115, 155, 244, 266, 307, 349, 380, 441, 455, 471, 509, 542, 564, 602, 662, 687, 740, 811, 884, 916, 924, 956, 973, 1016, 1023, 1069, 1092, 1145, 1160, 1195, 1248, 1263, 1309, 1327, 1364, 1380, 1397, 1423, 1434, 1444, 1470, 1624, 1699, 1749, 1773, 2992, 3031, 3040, 3075, 3132, 3154, 3168, 3260, 3560, 3708, 3810
Zero-point energy: 112.5 kcal/mol
Entropy at 298.15 K (vibrations below 60 cm^-1 counted as 60): 453.6 J/(mol K)
Rotational constants (GHz): 3.138, 0.445, 0.415

## C=C[C@H](O)CC(=O)C[C@@H]1CO1, C8H12O3

Frequencies (harmonic, cm-1): 38, 47, 69, 84, 126, 156, 199, 286, 298, 333, 362, 413, 460, 540, 568, 580, 638, 681, 788, 857, 864, 884, 949, 950, 956, 969, 1018, 1020, 1048, 1087, 1107, 1159, 1167, 1172, 1184, 1231, 1256, 1269, 1286, 1305, 1319, 1355, 1394, 1424, 1440, 1445, 1469, 1472, 1534, 1699, 1756, 2988, 3031, 3060, 3078, 3116, 3124, 3145, 3153, 3166, 3214, 3258, 3791
Zero-point energy: 119.8 kcal/mol
Entropy at 298.15 K (vibrations below 60 cm^-1 counted as 60): 450.7 J/(mol K)
Rotational constants (GHz): 2.228, 0.539, 0.458

## C=C[C@H](O)CC(=O)CCC(C)=O, C9H14O3

Frequencies (harmonic, cm-1): 24, 37, 52, 79, 99, 106, 120, 159, 235, 259, 305, 313, 340, 410, 433, 459, 518, 544, 575, 609, 636, 684, 759, 810, 858, 890, 938, 949, 962, 986, 1015, 1020, 1034, 1061, 1069, 1124, 1167, 1193, 1212, 1239, 1263, 1268, 1315, 1338, 1377, 1386, 1403, 1410, 1423, 1437, 1448, 1467, 1472, 1474, 1486, 1699, 1755, 1770, 2994, 3031, 3044, 3050, 3056, 3082, 3094, 3115, 3117, 3152, 3166, 3166, 3258, 3789
Zero-point energy: 136.7 kcal/mol
Entropy at 298.15 K (vibrations below 60 cm^-1 counted as 60): 490.5 J/(mol K)
Rotational constants (GHz): 2.214, 0.405, 0.386

## C=C[C@H](O)CC(=O)CCc1ccccc1, C13H16O2

Frequencies (harmonic, cm-1): 24, 34, 48, 62, 79, 103, 117, 174, 209, 274, 309, 343, 354, 360, 411, 413, 494, 508, 548, 571, 603, 618, 628, 684, 713, 766, 779, 825, 863, 869, 910, 931, 941, 963, 976, 990, 1007, 1012, 1016, 1019, 1050, 1059, 1090, 1114, 1118, 1139, 1173, 1195, 1197, 1200, 1234, 1247, 1286, 1310, 1322, 1337, 1353, 1367, 1372, 1387, 1420, 1437, 1480, 1484, 1488, 1498, 1533, 1632, 1653, 1699, 1750, 3007, 3025, 3053, 3056, 3076, 3105, 3117, 3141, 3162, 3166, 3173, 3186, 3195, 3207, 3236, 3768
Zero-point energy: 164.2 kcal/mol
Entropy at 298.15 K (vibrations below 60 cm^-1 counted as 60): 510.9 J/(mol K)
Rotational constants (GHz): 0.748, 0.508, 0.356

## C=C[C@H](O)CC(=O)CCl, C6H9ClO2

Frequencies (harmonic, cm-1): 29, 57, 75, 116, 145, 215, 297, 330, 379, 433, 468, 523, 561, 625, 666, 770, 823, 862, 922, 954, 966, 1016, 1024, 1066, 1140, 1173, 1193, 1247, 1265, 1286, 1318, 1348, 1390, 1424, 1431, 1456, 1470, 1700, 1757, 2988, 3042, 3084, 3086, 3153, 3165, 3167, 3259, 3802
Zero-point energy: 89.6 kcal/mol
Entropy at 298.15 K (vibrations below 60 cm^-1 counted as 60): 421.5 J/(mol K)
Rotational constants (GHz): 2.455, 0.672, 0.560